# Conformers, calculated (isolated molecules, atoms numbered as in the SMILES, hydrogens last, ±0.1 kcal/mol)

## C=C[C@H](OC/C=C/B(O)O)S(C)(=O)=O

conformer	shape	relative energy (kcal/mol)
1	C1-C2-C3-O4 -2°; C2-C3-O4-C5 147°; C3-O4-C5-C6 177°; O4-C5-C6-C7 126°; C6-C7-B8-O9 180°	0.00
2	C1-C2-C3-O4 -156°; C2-C3-O4-C5 149°; C3-O4-C5-C6 -76°; O4-C5-C6-C7 -5°; C6-C7-B8-O9 0°	0.17
3	C1-C2-C3-O4 -3°; C2-C3-O4-C5 147°; C3-O4-C5-C6 175°; O4-C5-C6-C7 126°; C6-C7-B8-O9 180°	0.27

## C=C[C@H](OC/C=C\B(O)O)S(C)(=O)=O

conformer	shape	relative energy (kcal/mol)
1	C1-C2-C3-O4 -133°; C2-C3-O4-C5 146°; C3-O4-C5-C6 166°; O4-C5-C6-C7 -124°; C6-C7-B8-O9 -143°; hydrogen bond O10-H···O13 1.90 Å	0.00
2	C1-C2-C3-O4 -128°; C2-C3-O4-C5 71°; C3-O4-C5-C6 158°; O4-C5-C6-C7 -37°; C6-C7-B8-O9 117°; hydrogen bond O10-H···O13 2.16 Å	0.68
3	C1-C2-C3-O4 -127°; C2-C3-O4-C5 83°; C3-O4-C5-C6 177°; O4-C5-C6-C7 -82°; C6-C7-B8-O9 -139°; hydrogen bond O10-H···O14 2.15 Å	1.76
4	C1-C2-C3-O4 -163°; C2-C3-O4-C5 149°; C3-O4-C5-C6 -178°; O4-C5-C6-C7 161°; C6-C7-B8-O9 -177°	3.90
5	C1-C2-C3-O4 -130°; C2-C3-O4-C5 99°; C3-O4-C5-C6 73°; O4-C5-C6-C7 -122°; C6-C7-B8-O9 -167°	4.56

## C=C[C@H](OC/C=C\B(O)O)[N+](=O)[O-]

conformer	shape	relative energy (kcal/mol)
1	C1-C2-C3-O4 4°; C2-C3-O4-C5 171°; C3-O4-C5-C6 -59°; O4-C5-C6-C7 -62°; C6-C7-B8-O9 24°; hydrogen bond O9-H···O4 1.86 Å	0.00
2	C1-C2-C3-O4 -133°; C2-C3-O4-C5 174°; C3-O4-C5-C6 -63°; O4-C5-C6-C7 -62°; C6-C7-B8-O9 -153°; hydrogen bond O10-H···O4 1.88 Å	2.70
3	C1-C2-C3-O4 -135°; C2-C3-O4-C5 173°; C3-O4-C5-C6 -179°; O4-C5-C6-C7 133°; C6-C7-B8-O9 -129°	5.18
4	C1-C2-C3-O4 122°; C2-C3-O4-C5 -41°; C3-O4-C5-C6 -177°; O4-C5-C6-C7 163°; C6-C7-B8-O9 -172°	6.62

## C=C[C@H](OC/C=C/B(O)O)c1ccc(Cl)cc1

conformer	shape	relative energy (kcal/mol)
1	C1-C2-C3-O4 -121°; C2-C3-O4-C5 67°; C3-O4-C5-C6 66°; O4-C5-C6-C7 -129°; C6-C7-B8-O9 179°	0.00
2	C1-C2-C3-O4 -120°; C2-C3-O4-C5 71°; C3-O4-C5-C6 70°; O4-C5-C6-C7 -131°; C6-C7-B8-O9 169°	0.12
3	C1-C2-C3-O4 -121°; C2-C3-O4-C5 72°; C3-O4-C5-C6 177°; O4-C5-C6-C7 132°; C6-C7-B8-O9 180°	0.67